Isomers, computed (gas phase, 298.15 K, ±0.2 kcal/mol)

**C9H11P**

isomer: ΔH relative to the lowest isomer listed (kcal/mol)
Cc1ccc(/C=C\P)cc1: 1.2
Cc1ccc(/C=C/P)cc1: 0.0

**C12H12ClNOS**

C=C[C@@H](S/C=C\C(N)=O)c1ccc(Cl)cc1: 2.0
C=C[C@@H](S/C=C/C(N)=O)c1ccc(Cl)cc1: 0.0

**C12H16O2**

CC(=O)[C@H]1CC[C@H](c2ccco2)CC1: 0.0
CC(=O)[C@H]1CC[C@@H](c2ccco2)CC1: 1.0

**C12H23N3**

C1C[C@@H]2CNCC[C@]23CCNC[C@@H]3CN1: 3.3
C1C[C@@H]2CNCC[C@@]23CCNC[C@H]3CN1: 1.1
C1C[C@@H]2CNCC[C@]23CCNC[C@H]3CN1: 3.0
C1C[C@@H]2CNCC[C@@]23CCNC[C@@H]3CN1: 0.0

**C13H16ClNO**

CN(C)[C@@H]1CC[C@@H](c2ccc(Cl)cc2)C1=O: 0.7
CN(C)[C@@H]1CC[C@H](c2ccc(Cl)cc2)C1=O: 0.0

**C4H10NO4P**

N[C@@H]1CO[C@H](P(=O)(O)O)C1: 0.0
N[C@@H]1CO[C@@H](P(=O)(O)O)C1: 4.4

**C16H20N2OS**

C[C@@H](c1ccccc1)c1ccc(O[C@H](C)NN)c(S)c1: 0.0
C[C@@H](c1ccccc1)c1ccc(O[C@@H](C)NN)c(S)c1: 0.5

**C7H9BrFNO3S**

NC(=O)[C@@H]1C[C@H](C(=O)O)[C@H](F)[C@@H](Br)S1: 1.2
NC(=O)[C@@H]1C[C@@H](C(=O)O)[C@@H](F)[C@@H](Br)S1: 1.2
NC(=O)[C@@H]1C[C@H](C(=O)O)[C@@H](F)[C@@H](Br)S1: 0.3
NC(=O)[C@@H]1C[C@@H](C(=O)O)[C@H](F)[C@H](Br)S1: 0.0